Tautomers, calculated (isolated molecules, 298.15 K, ±2 kJ/mol)

tautomer A,tautomer B,ΔH (A to B) (kJ/mol),ΔG (A to B) (kJ/mol)
CC(=O)OC1CCC(=O)C(C(F)(F)F)C1,C=C(O)OC1CC=C(O)C(C(F)(F)F)C1,147,150
CC(=O)OC1CCC(=O)C(C(F)(F)F)C1,CC(=O)OC1CC=C(O)C(C(F)(F)F)C1,36,36
CC(=O)OC1CCC(=O)C(C(F)(F)F)C1,CC(=O)OC1CCC(O)=C(C(F)(F)F)C1,25,26
CC(=O)OC1CCC(=O)C(C(F)(F)F)C1,C=C(O)OC1CCC(=O)C(C(F)(F)F)C1,108,112
CC(=O)OC1CCC(=O)C(C(N)=O)C1,C=C(O)OC1CCC(=O)C(=C(N)O)C1,125,123
CC(=O)OC1CCC(=O)C(C(N)=O)C1,C=C(O)OC1CC=C(O)C(C(N)=O)C1,147,148
CC(=O)OC1CCC(=O)C(C(N)=O)C1,CC(=O)OC1CC=C(O)C(C(=N)O)C1,101,96
CC(=O)OC1CCC(=O)C(C(N)=O)C1,CC(=O)OC1CCC(=O)C(C(=N)O)C1,59,57
CC(=O)OC1CCC(=O)C(C)C1,CC(=O)OC1CC=C(O)C(C)C1,43,43
CC(=O)OC1CCC(=O)C(C)C1,CC(=O)OC1CCC(O)=C(C)C1,38,36
CC(=O)OC1CCC(=O)C(C)C1,C=C(O)OC1CC=C(O)C(C)C1,153,156
CC(=O)OC1CCC(=O)C(C)C1,C=C(O)OC1CCC(O)=C(C)C1,148,149
CC(=O)OC1CCC(=O)C(C=O)C1,C=C(O)OC1CC=C(O)C(=CO)C1,153,155
CC(=O)OC1CCC(=O)C(C=O)C1,CC(=O)OC1CC=C(O)C(C=O)C1,37,34
CC(=O)OC1CCC(=O)C(C=O)C1,C=C(O)OC1CCC(O)=C(C=O)C1,99,103
CC(=O)OC1CCC(=O)C(C=O)C1,CC(=O)OC1CC=C(O)C(=CO)C1,44,43
CC(=O)OC1CCC(=O)C(CO)C1,C=C(O)OC1CC=C(O)C(CO)C1,157,160
CC(=O)OC1CCC(=O)C(CO)C1,C=C(O)OC1CCC(=O)C(CO)C1,114,116
CC(=O)OC1CCC(=O)C(CO)C1,C=C(O)OC1CCC(O)=C(CO)C1,149,151
CC(=O)OC1CCC(=O)C(CO)C1,CC(=O)OC1CCC(O)=C(CO)C1,39,37
CC(=O)OC1CCC(=O)C(Cc2ccccc2)C1,C=C(O)OC1CC=C(O)C(Cc2ccccc2)C1,158,162
CC(=O)OC1CCC(=O)C(Cc2ccccc2)C1,CC(=O)OC1CCC(O)=C(Cc2ccccc2)C1,34,36
CC(=O)OC1CCC(=O)C(Cc2ccccc2)C1,CC(=O)OC1CC=C(O)C(Cc2ccccc2)C1,40,43
CC(=O)OC1CCC(=O)C(Cc2ccccc2)C1,C=C(O)OC1CCC(O)=C(Cc2ccccc2)C1,148,151
CC(=O)OC1CCC(=O)C(N(C)C)C1,CC(=O)OC1CCC(O)=C(N(C)C)C1,7,5
CC(=O)OC1CCC(=O)C(N(C)C)C1,C=C(O)OC1CCC(O)=C(N(C)C)C1,117,119
CC(=O)OC1CCC(=O)C(N(C)C)C1,CC(=O)OC1CC=C(O)C(N(C)C)C1,17,17
CC(=O)OC1CCC(=O)C(N(C)C)C1,C=C(O)OC1CCC(=O)C(N(C)C)C1,109,110
CC(=O)OC1CCC(=O)C(N)C1,CC(=O)OC1CCC(O)C(=N)C1,16,19
CC(=O)OC1CCC(=O)C(N)C1,C=C(O)OC1C=C(N)C(O)CC1,145,150
CC(=O)OC1CCC(=O)C(N)C1,C=C(O)OC1CCC(O)C(=N)C1,133,139
CC(=O)OC1CCC(=O)C(N)C1,CC(=O)OC1CCC(O)=C(N)C1,23,23